Reaction enthalpies from bond strengths, calculated (gas phase, 298.15 K, bond dissociation enthalpies in kJ/mol, ±2 kJ/mol):

C=CC(CN)OC=COC(F)(F)F + ammonia (N) -> NCN + C=CCOC=COC(F)(F)F; broken C-C in C=CC(CN)OC=COC(F)(F)F 289.4, N-H in ammonia (N) 448.6; formed C-N in NCN 342.5, C-H in C=CCOC=COC(F)(F)F 349.0; ΔH 738.0 - 691.5 = 46.5 kJ/mol